Calculated tautomers (gas phase, 298.15 K, from a machine-learned potential, ±0.6 kcal/mol)

{"tautomer_a": "COC(=O)c1cc(Br)c(C2CC2)o1", "tautomer_b": "COC(=O)C1C=C(Br)C(=C2CC2)O1", "delta_h_a_to_b_kcal_per_mol": 28.3, "delta_g_a_to_b_kcal_per_mol": 28.2}
{"tautomer_a": "COC(=O)c1cc(Br)c(C2CC2)o1", "tautomer_b": "COC(O)=c1cc(Br)c(=C2CC2)o1", "delta_h_a_to_b_kcal_per_mol": 46.4, "delta_g_a_to_b_kcal_per_mol": 45.9}